A distorted molecule: computed positions (Å) and forces (eV/Å, ±0.009); atoms in the order of the SMILES, hydrogens last

# [SiH3]C/N=C\CCl

Energy above the relaxed shape: 0.53 eV

atom x y z Fx Fy Fz
Si1 -0.40 -1.82 0.91 -0.52 -0.44 2.51
C2 -1.11 -0.14 0.42 -0.05 0.04 0.13
N3 -0.88 0.08 -1.00 0.05 -0.05 -0.04
C4 0.14 0.73 -1.38 -0.01 -0.02 -0.01
C5 1.21 1.33 -0.52 0.02 0.03 0.00
Cl6 0.80 3.03 -0.12 -0.01 0.00 0.00
H7 1.06 -1.79 0.70 -0.02 -0.02 0.08
H8 -0.75 -2.14 2.61 0.56 0.52 -2.77
H9 -0.99 -2.88 0.07 -0.02 -0.02 0.08
H10 -0.70 0.65 1.07 -0.01 -0.02 0.00
H11 -2.18 -0.17 0.59 0.01 0.00 0.00
H12 0.25 0.89 -2.45 -0.01 0.00 0.02
H13 1.34 0.80 0.42 0.01 -0.01 0.00
H14 2.16 1.36 -1.05 0.00 -0.01 0.00